**Conformers (computed, gas phase, atoms numbered as in the SMILES, hydrogens last, ±0.1 kcal/mol)**

CC[C@]1(C)C[C@H](C(C)(C)C)C[C@@H]2NC[C@@H](C(C)(C)C)C[C@@H]21

conformer	shape	ΔE (kcal/mol)
1	C1-C2-C3-C4 -62°; C5-C6-C7-C8 -65°; C14-C15-C16-C17 62°	0.00
2	C1-C2-C3-C4 50°; C5-C6-C7-C8 179°; C14-C15-C16-C17 -167°	0.25
3	C1-C2-C3-C4 53°; C5-C6-C7-C8 174°; C14-C15-C16-C17 55°	0.78
4	C1-C2-C3-C4 60°; C5-C6-C7-C8 50°; C14-C15-C16-C17 -57°	2.59
5	C1-C2-C3-C4 154°; C5-C6-C7-C8 59°; C14-C15-C16-C17 -177°	2.82

CC[C@]1(C)C[C@@H](C(C)(C)C)C[C@H]2NC[C@H](C(C)(C)C)C[C@@H]21

conformer	shape	ΔE (kcal/mol)
1	C1-C2-C3-C4 68°; C5-C6-C7-C8 -63°; C14-C15-C16-C17 -61°; C2 on C3 axial; C4 on C3 equatorial; C7 on C6 equatorial; N13 on C12 equatorial; C20 on C21 equatorial; C11 on C12 equatorial; C16 on C15 equatorial; C3 on C21 equatorial	0.00
2	C1-C2-C3-C4 69°; C5-C6-C7-C8 -67°; C14-C15-C16-C17 171°; C2 on C3 axial; C4 on C3 equatorial; C7 on C6 equatorial; N13 on C12 equatorial; C20 on C21 equatorial; C11 on C12 equatorial; C16 on C15 equatorial; C3 on C21 equatorial	0.41
3	C1-C2-C3-C4 -34°; C5-C6-C7-C8 -65°; C14-C15-C16-C17 55°; C2 on C3 axial; C4 on C3 equatorial; C7 on C6 equatorial; N13 on C12 equatorial; C20 on C21 equatorial; C11 on C12 equatorial; C16 on C15 equatorial; C3 on C21 equatorial	2.01
4	C1-C2-C3-C4 180°; C5-C6-C7-C8 -61°; C14-C15-C16-C17 171°; C2 on C3 axial; C4 on C3 equatorial; C7 on C6 equatorial; N13 on C12 equatorial; C20 on C21 equatorial; C11 on C12 equatorial; C16 on C15 equatorial; C3 on C21 equatorial	3.64

CC[C@]1(C)CC[C@H](F)C[C@@H]1C(F)(F)F

conformer	shape	ΔE (kcal/mol)
1	C1-C2-C3-C4 66°; C9-C10-C11-F12 -58°; C2 on C3 axial; C4 on C3 equatorial; F8 on C7 equatorial; C11 on C10 equatorial	0.00
2	C1-C2-C3-C4 -34°; C9-C10-C11-F12 62°; C2 on C3 axial; C4 on C3 equatorial; F8 on C7 equatorial; C11 on C10 equatorial	1.83
3	C1-C2-C3-C4 -53°; C9-C10-C11-F12 -84°; C2 on C3 equatorial; C4 on C3 axial; F8 on C7 axial; C11 on C10 axial	2.84
4	C1-C2-C3-C4 172°; C9-C10-C11-F12 -179°; C2 on C3 axial; C4 on C3 equatorial; F8 on C7 equatorial; C11 on C10 equatorial	3.30
5	C1-C2-C3-C4 65°; C9-C10-C11-F12 66°	3.55

CC[C@]1(C)CC[C@@H](F)C[C@H]1C(F)(F)F

conformer	shape	ΔE (kcal/mol)
1	C1-C2-C3-C4 -172°; C9-C10-C11-F12 56°; C2 on C3 equatorial; C4 on C3 axial; F8 on C7 equatorial; C11 on C10 equatorial	0.00
2	C1-C2-C3-C4 66°; C9-C10-C11-F12 -57°; C2 on C3 equatorial; C4 on C3 axial; F8 on C7 equatorial; C11 on C10 equatorial	0.83
3	C1-C2-C3-C4 -32°; C9-C10-C11-F12 -51°; C2 on C3 equatorial; C4 on C3 axial; F8 on C7 equatorial; C11 on C10 equatorial	2.86
4	C1-C2-C3-C4 49°; C9-C10-C11-F12 -67°	3.64
5	C1-C2-C3-C4 173°; C9-C10-C11-F12 -67°	4.17